Computed reaction energies (gas phase, 298.15 K, from a machine-learned potential, ±3 kJ/mol)

reaction: type; ΔH (kJ/mol); ΔG (kJ/mol)
CP(C)CCC1CCC([Si](C)(C)C)CNC1 + ClCl ⇌ CP(C)C(Cl)CC1CCC([Si](C)(C)C)CNC1 + Cl: chlorination of a saturated carbon; -124; -120
CP(C)CCC1CCC([Si](C)(C)C)CNC1 + C ⇌ CCC1CCC([Si](C)(C)C)CNC1 + CP(C)C: exchange of groups with methane; 9; -1
CP(C)CCC1CCC([Si](C)(C)C)CNC1 + ClCl ⇌ CP(C)CCC1CCC([Si](C)(C)C)CNC1Cl + Cl: chlorination of a saturated carbon; -158; -156
CP(C)CCC1CCC([Si](C)(C)C)CNC1 + C ⇌ CC1CCC([Si](C)(C)C)CNC1 + CCP(C)C: exchange of groups with methane; 12; 0
C=Cc1ccoc1 + Cl ⇌ CC(Cl)c1ccoc1: addition of hydrogen chloride to the C=C bond; -56; -13
C=Cc1ccoc1 + Br ⇌ CC(Br)c1ccoc1: addition of hydrogen bromide to the C=C bond; -66; -22
C=Cc1ccoc1 + ClCl ⇌ C=Cc1coc(Cl)c1 + Cl: chlorination of the aromatic ring; -111; -109
C=CCCOC(=O)CC(N)=O + ClCl ⇌ C=CCCOC(=O)C(Cl)C(N)=O + Cl: chlorination of a saturated carbon; -95; -92
C=CCCOC(=O)CC(N)=O + BrBr ⇌ NC(=O)CC(=O)OCCC(Br)CBr: addition of bromine to the C=C bond; -120; -73
C=CCCOC(=O)CC(N)=O + Cl ⇌ NC(=O)CC(=O)OCCCCCl: addition of hydrogen chloride to the C=C bond; -63; -19
C=CCCOC(=O)CC(N)=O + [H][H] ⇌ CCCCOC(=O)CC(N)=O: hydrogenation of the C=C bond; -127; -94
CC(=O)Nc1csc(CO)n1 + ClCl ⇌ CC(=O)Nc1nc(CO)sc1Cl + Cl: chlorination of the aromatic ring; -81; -77
CC(=O)Nc1csc(CO)n1 + ClCl ⇌ O=C(CCl)Nc1csc(CO)n1 + Cl: chlorination of a saturated carbon; -110; -105
CC(=O)Nc1csc(CO)n1 + O[N+](=O)[O-] ⇌ CC(=O)Nc1nc(CO)sc1[N+](=O)[O-] + O: nitration of the aromatic ring with nitric acid; -94; -84
CC(=O)Nc1csc(CO)n1 + C ⇌ CC + O=CNc1csc(CO)n1: exchange of groups with methane; 38; 37